Calculated enthalpies of isomers of C17H15N3O (isolated molecules, 298.15 K, machine-learned potential, ±0.9 kcal/mol):

isomer                                     relative enthalpy (kcal/mol)
CC[C@@H](c1ccc[nH]1)c1cc2cccc(C#N)c2nc1O   0.0
O[C@@H](c1ccc2ccccc2c1)[C@@H]1CCc2ncnnc21  24.1
CN(c1ccccc1)c1cncc2ccc(/C=N/O)cc12         47.8